Conformers (calculated, gas phase, atoms numbered as in the SMILES, hydrogens last, ±0.1 kcal/mol)

CC(=O)Nc1ccc([N+](=O)[O-])c(C(=O)[C@@]2(P(C)C)OCCCS2)n1:

conformer: shape | relative energy (kcal/mol)
1: C1-C2-N4-C5 -179°; C2-N4-C5-C6 -2°; C7-C8-N9-O10 165°; C8-C12-C13-O14 -65°; C12-C13-C15-P16 74°; C13 on C15 axial; P16 on C15 equatorial | 0.00
2: C1-C2-N4-C5 177°; C2-N4-C5-C6 1°; C7-C8-N9-O10 49°; C8-C12-C13-O14 29°; C12-C13-C15-P16 56° | 1.99
3: C1-C2-N4-C5 179°; C2-N4-C5-C6 1°; C7-C8-N9-O10 -6°; C8-C12-C13-O14 92°; C12-C13-C15-P16 -11°; C13 on C15 axial; P16 on C15 equatorial | 2.16
4: C1-C2-N4-C5 177°; C2-N4-C5-C6 0°; C7-C8-N9-O10 134°; C8-C12-C13-O14 -37°; C12-C13-C15-P16 -98° | 2.95

CC(=O)Nc1ccc2c(C(N)=O)nccc2c1:

1: C1-C2-N4-C5 -177°; C2-N4-C5-C6 178°; C8-C9-C10-N11 -176°; C9-C10-N11-H24 -176° | 0.00
2: C1-C2-N4-C5 178°; C2-N4-C5-C6 -179°; C8-C9-C10-N11 -179°; C9-C10-N11-H24 -1° | 0.02
3: C1-C2-N4-C5 179°; C2-N4-C5-C6 1°; C8-C9-C10-N11 -179°; C9-C10-N11-H24 -179° | 1.67

CC(=O)Nc1ccc2c(OC(F)(F)F)[nH]nc2c1:

1: C1-C2-N4-C5 177°; C2-N4-C5-C6 -178°; C8-C9-O10-C11 82°; C9-O10-C11-F12 60° | 0.00
2: C1-C2-N4-C5 -175°; C2-N4-C5-C6 -9°; C8-C9-O10-C11 82°; C9-O10-C11-F12 59° | 0.54
3: C1-C2-N4-C5 -178°; C2-N4-C5-C6 -2°; C8-C9-O10-C11 0°; C9-O10-C11-F12 -180° | 1.97
4: C1-C2-N4-C5 1°; C2-N4-C5-C6 -139°; C8-C9-O10-C11 82°; C9-O10-C11-F12 59° | 2.30

CC(=O)Nc1ccc2c(O[C@@H]3CNCS3)c(C(C)C)oc2c1Br:

1: C1-C2-N4-C5 -177°; C2-N4-C5-C6 -4°; C8-C9-O10-C11 74°; C9-O10-C11-C12 -175°; C9-C16-C17-C18 -114° | 0.00
2: C1-C2-N4-C5 178°; C2-N4-C5-C6 1°; C8-C9-O10-C11 68°; C9-O10-C11-C12 -178°; C9-C16-C17-C18 115° | 0.81
3: C1-C2-N4-C5 177°; C2-N4-C5-C6 0°; C8-C9-O10-C11 -101°; C9-O10-C11-C12 -179°; C9-C16-C17-C18 118° | 1.44
4: C1-C2-N4-C5 -176°; C2-N4-C5-C6 -2°; C8-C9-O10-C11 55°; C9-O10-C11-C12 173°; C9-C16-C17-C18 71° | 2.20
5: C1-C2-N4-C5 -176°; C2-N4-C5-C6 -7°; C8-C9-O10-C11 101°; C9-O10-C11-C12 -79°; C9-C16-C17-C18 118° | 2.84

CC(=O)Nc1ccc2c(c1)CCC2:

1: C1-C2-N4-C5 177°; C2-N4-C5-C6 -176° | 0.00
2: C1-C2-N4-C5 177°; C2-N4-C5-C6 3° | 0.30
3: C1-C2-N4-C5 -3°; C2-N4-C5-C6 -128° | 2.15
4: C1-C2-N4-C5 1°; C2-N4-C5-C6 -53° | 2.15

CC(=O)Nc1ccc2c(c1)CCNC2:

1: C1-C2-N4-C5 176°; C2-N4-C5-C6 -177° | 0.00
2: C1-C2-N4-C5 -177°; C2-N4-C5-C6 176° | 0.03
3: C1-C2-N4-C5 -177°; C2-N4-C5-C6 177° | 0.04
4: C1-C2-N4-C5 176°; C2-N4-C5-C6 4° | 0.18
5: C1-C2-N4-C5 176°; C2-N4-C5-C6 4° | 0.28